# Heats of reaction, calculated (isolated molecules, 298.15 K, ±2 kJ/mol)

{"reaction": "CCP(C)C + O=CCl ⇌ CP(C)CC(=O)Cl + C", "type": "reverse of the exchange of groups with methane", "heat_of_reaction_kj_per_mol": -52.4, "gibbs_energy_of_reaction_kj_per_mol": -41.9, "log10_k": 7.3}
{"reaction": "CP(C)CC(=O)O + Cl ⇌ CP(C)CC(=O)Cl + O", "type": "reverse of the hydrolysis of the acyl chloride", "heat_of_reaction_kj_per_mol": 38.3, "gibbs_energy_of_reaction_kj_per_mol": 35.3, "log10_k": -6.2}
{"reaction": "CP(C)C(Cl)C(=O)Cl + Cl ⇌ CP(C)CC(=O)Cl + ClCl", "type": "reverse of the chlorination of a saturated carbon", "heat_of_reaction_kj_per_mol": 94.9, "gibbs_energy_of_reaction_kj_per_mol": 93.1, "log10_k": -16.3}
{"reaction": "CC(=O)Cl + CP(C)C ⇌ CP(C)CC(=O)Cl + C", "type": "reverse of the exchange of groups with methane", "heat_of_reaction_kj_per_mol": -11.3, "gibbs_energy_of_reaction_kj_per_mol": -2.6, "log10_k": 0.5}
{"reaction": "CP(CCl)CC(N)=O + Cl ⇌ CP(C)CC(N)=O + ClCl", "type": "reverse of the chlorination of a saturated carbon", "heat_of_reaction_kj_per_mol": 114.7, "gibbs_energy_of_reaction_kj_per_mol": 109.1, "log10_k": -19.1}
{"reaction": "CP(C)CC(=O)O + N ⇌ CP(C)CC(N)=O + O", "type": "reverse of the hydrolysis of the C(=O)-N bond", "heat_of_reaction_kj_per_mol": -2.8, "gibbs_energy_of_reaction_kj_per_mol": -5.6, "log10_k": 1.0}
{"reaction": "CC(N)=O + CP(C)C ⇌ CP(C)CC(N)=O + C", "type": "reverse of the exchange of groups with methane", "heat_of_reaction_kj_per_mol": -12.1, "gibbs_energy_of_reaction_kj_per_mol": -1.8, "log10_k": 0.3}
{"reaction": "CP(C)C(Cl)C(N)=O + Cl ⇌ CP(C)CC(N)=O + ClCl", "type": "reverse of the chlorination of a saturated carbon", "heat_of_reaction_kj_per_mol": 114.8, "gibbs_energy_of_reaction_kj_per_mol": 109.5, "log10_k": -19.2}
{"reaction": "CC=O + CP(C)C ⇌ CP(C)CC=O + C", "type": "reverse of the exchange of groups with methane", "heat_of_reaction_kj_per_mol": -8.4, "gibbs_energy_of_reaction_kj_per_mol": -1.8, "log10_k": 0.3}
{"reaction": "CP(C)CC=NO + O ⇌ CP(C)CC=O + NO", "type": "reverse of the oxime formation", "heat_of_reaction_kj_per_mol": 55.2, "gibbs_energy_of_reaction_kj_per_mol": 47.7, "log10_k": -8.4}
{"reaction": "CP(C)CC(=O)O + O ⇌ CP(C)CC=O + OO", "type": "reverse of the oxidation of the C(=O)-H group with hydrogen peroxide", "heat_of_reaction_kj_per_mol": 372.9, "gibbs_energy_of_reaction_kj_per_mol": 366.2, "log10_k": -64.2}
{"reaction": "CP(CCl)CC=O + Cl ⇌ CP(C)CC=O + ClCl", "type": "reverse of the chlorination of a saturated carbon", "heat_of_reaction_kj_per_mol": 109.9, "gibbs_energy_of_reaction_kj_per_mol": 108.1, "log10_k": -18.9}
{"reaction": "CN=CCC(=O)S(C)(=O)=O + O ⇌ CS(=O)(=O)C(=O)CC=O + CN", "type": "reverse of the imine formation with methylamine", "heat_of_reaction_kj_per_mol": 29.7, "gibbs_energy_of_reaction_kj_per_mol": 21.4, "log10_k": -3.8}
{"reaction": "CS(=O)(=O)C(=O)CC(=O)O + O ⇌ CS(=O)(=O)C(=O)CC=O + OO", "type": "reverse of the oxidation of the C(=O)-H group with hydrogen peroxide", "heat_of_reaction_kj_per_mol": 368.5, "gibbs_energy_of_reaction_kj_per_mol": 359.9, "log10_k": -63.1}
{"reaction": "CS(=O)(=O)C(=O)CC=NO + O ⇌ CS(=O)(=O)C(=O)CC=O + NO", "type": "reverse of the oxime formation", "heat_of_reaction_kj_per_mol": 61.1, "gibbs_energy_of_reaction_kj_per_mol": 54.9, "log10_k": -9.6}
{"reaction": "CS(=O)(=O)C(=O)CC(O)O ⇌ CS(=O)(=O)C(=O)CC=O + O", "type": "reverse of the hydration of the carbonyl group", "heat_of_reaction_kj_per_mol": 47.5, "gibbs_energy_of_reaction_kj_per_mol": -5.2, "log10_k": 0.9}
{"reaction": "CS(=O)(=O)C(Cl)C(=O)Br + Cl ⇌ CS(=O)(=O)CC(=O)Br + ClCl", "type": "reverse of the chlorination of a saturated carbon", "heat_of_reaction_kj_per_mol": 91.2, "gibbs_energy_of_reaction_kj_per_mol": 88.3, "log10_k": -15.5}
{"reaction": "O=C(Br)CS(=O)(=O)CCl + Cl ⇌ CS(=O)(=O)CC(=O)Br + ClCl", "type": "reverse of the chlorination of a saturated carbon", "heat_of_reaction_kj_per_mol": 95.0, "gibbs_energy_of_reaction_kj_per_mol": 91.4, "log10_k": -16.0}
{"reaction": "CC(=O)Br + CS(C)(=O)=O ⇌ CS(=O)(=O)CC(=O)Br + C", "type": "reverse of the exchange of groups with methane", "heat_of_reaction_kj_per_mol": 16.7, "gibbs_energy_of_reaction_kj_per_mol": 25.3, "log10_k": -4.4}
{"reaction": "CCS(C)(=O)=O + O=CBr ⇌ CS(=O)(=O)CC(=O)Br + C", "type": "reverse of the exchange of groups with methane", "heat_of_reaction_kj_per_mol": -17.4, "gibbs_energy_of_reaction_kj_per_mol": -8.1, "log10_k": 1.4}
{"reaction": "CCS(C)(=O)=O + O=CF ⇌ CS(=O)(=O)CC(=O)F + C", "type": "reverse of the exchange of groups with methane", "heat_of_reaction_kj_per_mol": -15.5, "gibbs_energy_of_reaction_kj_per_mol": -7.2, "log10_k": 1.3}
{"reaction": "CS(=O)(=O)C(Cl)C(=O)F + Cl ⇌ CS(=O)(=O)CC(=O)F + ClCl", "type": "reverse of the chlorination of a saturated carbon", "heat_of_reaction_kj_per_mol": 87.8, "gibbs_energy_of_reaction_kj_per_mol": 85.3, "log10_k": -14.9}
{"reaction": "CC(=O)F + CS(C)(=O)=O ⇌ CS(=O)(=O)CC(=O)F + C", "type": "reverse of the exchange of groups with methane", "heat_of_reaction_kj_per_mol": 16.9, "gibbs_energy_of_reaction_kj_per_mol": 24.4, "log10_k": -4.3}
{"reaction": "O=C(F)CS(=O)(=O)CCl + Cl ⇌ CS(=O)(=O)CC(=O)F + ClCl", "type": "reverse of the chlorination of a saturated carbon", "heat_of_reaction_kj_per_mol": 94.9, "gibbs_energy_of_reaction_kj_per_mol": 91.7, "log10_k": -16.1}
{"reaction": "CS(=O)(=O)CCO ⇌ CS(=O)(=O)CC=O + [H][H]", "type": "reverse of the hydrogenation of the C=O bond", "heat_of_reaction_kj_per_mol": 88.5, "gibbs_energy_of_reaction_kj_per_mol": 48.7, "log10_k": -8.5}
{"reaction": "CN=CCS(C)(=O)=O + O ⇌ CS(=O)(=O)CC=O + CN", "type": "reverse of the imine formation with methylamine", "heat_of_reaction_kj_per_mol": 32.1, "gibbs_energy_of_reaction_kj_per_mol": 26.1, "log10_k": -4.6}
{"reaction": "C=O + CCS(C)(=O)=O ⇌ CS(=O)(=O)CC=O + C", "type": "reverse of the exchange of groups with methane", "heat_of_reaction_kj_per_mol": -29.7, "gibbs_energy_of_reaction_kj_per_mol": -25.5, "log10_k": 4.5}
{"reaction": "CS(=O)(=O)CC(=O)O + O ⇌ CS(=O)(=O)CC=O + OO", "type": "reverse of the oxidation of the C(=O)-H group with hydrogen peroxide", "heat_of_reaction_kj_per_mol": 367.1, "gibbs_energy_of_reaction_kj_per_mol": 360.1, "log10_k": -63.1}
{"reaction": "CCO + CS(=O)C=O ⇌ CS(=O)C(=O)CO + C", "type": "reverse of the exchange of groups with methane", "heat_of_reaction_kj_per_mol": -49.7, "gibbs_energy_of_reaction_kj_per_mol": -37.3, "log10_k": 6.5}
{"reaction": "CC(=O)S(C)=O + CO ⇌ CS(=O)C(=O)CO + C", "type": "reverse of the exchange of groups with methane", "heat_of_reaction_kj_per_mol": -21.1, "gibbs_energy_of_reaction_kj_per_mol": -8.8, "log10_k": 1.5}
{"reaction": "CS(=O)C(=O)C(O)Cl + Cl ⇌ CS(=O)C(=O)CO + ClCl", "type": "reverse of the chlorination of a saturated carbon", "heat_of_reaction_kj_per_mol": 128.9, "gibbs_energy_of_reaction_kj_per_mol": 125.7, "log10_k": -22.0}
{"reaction": "O=C(CO)S(=O)CCl + Cl ⇌ CS(=O)C(=O)CO + ClCl", "type": "reverse of the chlorination of a saturated carbon", "heat_of_reaction_kj_per_mol": 98.3, "gibbs_energy_of_reaction_kj_per_mol": 96.2, "log10_k": -16.9}
{"reaction": "CCS(C)=O + O=CBr ⇌ CS(=O)CC(=O)Br + C", "type": "reverse of the exchange of groups with methane", "heat_of_reaction_kj_per_mol": -26.7, "gibbs_energy_of_reaction_kj_per_mol": -18.2, "log10_k": 3.2}
{"reaction": "CS(=O)CC(=O)Cl + Br ⇌ CS(=O)CC(=O)Br + Cl", "type": "reverse of the exchange of bromine for chlorine", "heat_of_reaction_kj_per_mol": -4.3, "gibbs_energy_of_reaction_kj_per_mol": -4.1, "log10_k": 0.7}
{"reaction": "O=C(Br)CS(=O)CCl + Cl ⇌ CS(=O)CC(=O)Br + ClCl", "type": "reverse of the chlorination of a saturated carbon", "heat_of_reaction_kj_per_mol": 100.9, "gibbs_energy_of_reaction_kj_per_mol": 96.8, "log10_k": -17.0}
{"reaction": "CC(=O)Br + CS(C)=O ⇌ CS(=O)CC(=O)Br + C", "type": "reverse of the exchange of groups with methane", "heat_of_reaction_kj_per_mol": 7.1, "gibbs_energy_of_reaction_kj_per_mol": 16.7, "log10_k": -2.9}
{"reaction": "CS(=O)CC(=O)CC(O)Cl + Cl ⇌ CS(=O)CC(=O)CCO + ClCl", "type": "reverse of the chlorination of a saturated carbon", "heat_of_reaction_kj_per_mol": 136.3, "gibbs_energy_of_reaction_kj_per_mol": 135.0, "log10_k": -23.7}
{"reaction": "COC(O)(CCO)CS(C)=O ⇌ CS(=O)CC(=O)CCO + CO", "type": "reverse of the addition of methanol to the carbonyl group", "heat_of_reaction_kj_per_mol": 33.0, "gibbs_energy_of_reaction_kj_per_mol": -24.3, "log10_k": 4.3}
{"reaction": "CC(=O)CCO + CS(C)=O ⇌ CS(=O)CC(=O)CCO + C", "type": "reverse of the exchange of groups with methane", "heat_of_reaction_kj_per_mol": -13.5, "gibbs_energy_of_reaction_kj_per_mol": 3.0, "log10_k": -0.5}
{"reaction": "CS(=O)CC(O)CCO ⇌ CS(=O)CC(=O)CCO + [H][H]", "type": "reverse of the hydrogenation of the C=O bond", "heat_of_reaction_kj_per_mol": 67.0, "gibbs_energy_of_reaction_kj_per_mol": 32.8, "log10_k": -5.7}
{"reaction": "CCO + CS(=O)CC=O ⇌ CS(=O)CC(=O)CO + C", "type": "reverse of the exchange of groups with methane", "heat_of_reaction_kj_per_mol": -59.7, "gibbs_energy_of_reaction_kj_per_mol": -45.4, "log10_k": 8.0}
{"reaction": "CS(=O)CC(O)(O)CO ⇌ CS(=O)CC(=O)CO + O", "type": "reverse of the hydration of the carbonyl group", "heat_of_reaction_kj_per_mol": 32.9, "gibbs_energy_of_reaction_kj_per_mol": -15.9, "log10_k": 2.8}
{"reaction": "CS(=O)CC(=O)C(O)Cl + Cl ⇌ CS(=O)CC(=O)CO + ClCl", "type": "reverse of the chlorination of a saturated carbon", "heat_of_reaction_kj_per_mol": 126.0, "gibbs_energy_of_reaction_kj_per_mol": 121.8, "log10_k": -21.3}
{"reaction": "O=C(CO)CS(=O)CCl + Cl ⇌ CS(=O)CC(=O)CO + ClCl", "type": "reverse of the chlorination of a saturated carbon", "heat_of_reaction_kj_per_mol": 101.9, "gibbs_energy_of_reaction_kj_per_mol": 99.0, "log10_k": -17.4}
{"reaction": "CS(=O)C(Cl)C(=O)Cl + Cl ⇌ CS(=O)CC(=O)Cl + ClCl", "type": "reverse of the chlorination of a saturated carbon", "heat_of_reaction_kj_per_mol": 98.1, "gibbs_energy_of_reaction_kj_per_mol": 94.4, "log10_k": -16.5}
{"reaction": "CCS(C)=O + O=CCl ⇌ CS(=O)CC(=O)Cl + C", "type": "reverse of the exchange of groups with methane", "heat_of_reaction_kj_per_mol": -24.8, "gibbs_energy_of_reaction_kj_per_mol": -16.6, "log10_k": 2.9}
{"reaction": "CS(=O)CC(=O)O + Cl ⇌ CS(=O)CC(=O)Cl + O", "type": "reverse of the hydrolysis of the acyl chloride", "heat_of_reaction_kj_per_mol": 56.3, "gibbs_energy_of_reaction_kj_per_mol": 49.4, "log10_k": -8.7}
{"reaction": "O=C(Cl)CS(=O)CCl + Cl ⇌ CS(=O)CC(=O)Cl + ClCl", "type": "reverse of the chlorination of a saturated carbon", "heat_of_reaction_kj_per_mol": 102.2, "gibbs_energy_of_reaction_kj_per_mol": 98.4, "log10_k": -17.2}